Computed conformers (gas phase, atoms numbered as in the SMILES, hydrogens last, machine-learned potential, ±0.1 kcal/mol)

**C[C@@H]1NCC[C@H]([N+](=O)[O-])[C@H]1S(C)(=O)=O**

| conformer | shape | ΔE (kcal/mol) |
| --- | --- | --- |
| 1 | C5-C6-N7-O8 78°; C6-C10-S11-C12 -124°; C1 on C2 equatorial; N7 on C6 equatorial; S11 on C10 equatorial | 0.00 |
| 2 | C5-C6-N7-O8 -83°; C6-C10-S11-C12 -50°; C1 on C2 equatorial; N7 on C6 equatorial; S11 on C10 equatorial | 0.74 |
| 3 | C5-C6-N7-O8 16°; C6-C10-S11-C12 -75° | 2.20 |
| 4 | C5-C6-N7-O8 -173°; C6-C10-S11-C12 78°; C1 on C2 axial; N7 on C6 axial; S11 on C10 axial | 2.36 |
| 5 | C5-C6-N7-O8 92°; C6-C10-S11-C12 82°; C1 on C2 equatorial; N7 on C6 equatorial; S11 on C10 equatorial | 2.95 |

**CCc1cnccc1C(=O)OC**

| conformer | shape | ΔE (kcal/mol) |
| --- | --- | --- |
| 1 | C1-C2-C3-C4 -93°; C7-C8-C9-O10 163°; C8-C9-O11-C12 179° | 0.00 |
| 2 | C1-C2-C3-C4 -107°; C7-C8-C9-O10 25°; C8-C9-O11-C12 180° | 1.01 |
| 3 | C1-C2-C3-C4 -4°; C7-C8-C9-O10 -166°; C8-C9-O11-C12 -179° | 1.33 |
| 4 | C1-C2-C3-C4 8°; C7-C8-C9-O10 -23°; C8-C9-O11-C12 -179° | 2.32 |

**CN(C)[C@@H]1SCC[C@@H]1C#N**

| conformer | shape | ΔE (kcal/mol) |
| --- | --- | --- |
| 1 | C1-N2-C4-S5 62° | 0.00 |
| 2 | C1-N2-C4-S5 45° | 1.74 |
| 3 | C1-N2-C4-S5 70° | 2.33 |
| 4 | C1-N2-C4-S5 -58° | 2.52 |
| 5 | C1-N2-C4-S5 -166° | 3.44 |

**CN(C)[C@@H]1SCC[C@H]1C#N**

| conformer | shape | ΔE (kcal/mol) |
| --- | --- | --- |
| 1 | C1-N2-C4-S5 -65° | 0.00 |
| 2 | C1-N2-C4-S5 69° | 1.73 |
| 3 | C1-N2-C4-S5 -168° | 1.99 |